# Geometry, computed (isolated molecules, Å, at the energy minimum)

18
C8H6O3S
C 1.2735 -1.7600 1.9728
C -1.6229 2.4408 -1.1299
C 0.8754 -0.3341 1.6874
H -2.1007 3.4001 -1.2298
H 1.9469 0.2020 -0.1061
H -2.8144 1.1426 -2.3705
C -1.1031 0.1898 -1.3390
C 0.9711 -0.2117 0.1661
C -0.1132 0.5891 -0.4860
H 1.5104 0.3500 2.2423
O 0.9025 -2.1027 -1.3897
O 1.5418 -2.2746 3.0082
S -0.2373 2.2719 -0.1374
C 1.0173 -1.6613 -0.2931
H -1.1936 -0.8198 -1.7062
C -1.9718 1.2562 -1.7068
H -0.1511 -0.1994 2.0292
O 1.2692 -2.4788 0.7886

Structure: O=C1C[C@H](c2cccs2)C(=O)O1